Calculated positions (Å), a relaxed molecule. Atoms in the order of the SMILES, hydrogens last

## NC[C@H]1C=C1C1CC1

Positions:
N1 -2.114 -0.199 0.734
C2 -1.823 0.657 -0.422
C3 -0.692 0.071 -1.230
C4 0.288 0.941 -1.969
C5 0.739 0.376 -0.892
C6 1.763 0.102 0.096
C7 1.768 -1.261 0.752
C8 1.327 -0.069 1.535
H9 -2.926 0.144 1.232
H10 -2.355 -1.129 0.413
H11 -1.518 1.637 -0.052
H12 -2.696 0.807 -1.070
H13 -0.923 -0.913 -1.644
H14 0.440 1.571 -2.824
H15 2.724 0.566 -0.075
H16 1.006 -1.954 0.432
H17 2.732 -1.694 0.968
H18 1.991 0.319 2.291
H19 0.268 0.024 1.727